**Tautomeric equilibria, calculated (isolated molecules, 298.15 K, ±2 kJ/mol)**

| tautomer A | tautomer B | ΔH (A to B) (kJ/mol) | ΔG (A to B) (kJ/mol) | B at equilibrium (%) |
| --- | --- | --- | --- | --- |
| NC(=Cc1ccccc1)C(O)NCS | NC(Cc1ccccc1)C(=O)NCS | -101.0 | -101.8 | >99 |
| NC(Cc1ccccc1)C(O)=NCS | NC(Cc1ccccc1)C(=O)NCS | -63.6 | -64.1 | >99 |
| N=C(Cc1ccccc1)C(O)NCS | NC(Cc1ccccc1)C(=O)NCS | -88.1 | -88.4 | >99 |
| NC(Cc1ccccc1)=C(O)NCS | NC(Cc1ccccc1)C(=O)NCS | -108.7 | -106.2 | >99 |
| OC(=CCc1ccccc1)NCc1ccncc1 | O=C(CCc1ccccc1)NCc1ccncc1 | -110.6 | -110.1 | >99 |
| OC(CCc1ccccc1)=NCc1ccncc1 | O=C(CCc1ccccc1)NCc1ccncc1 | -58.0 | -60.4 | >99 |
| CSC1C(=O)NC(O)=C1C1CCC1 | CSC1C(=O)NC(=O)C1C1CCC1 | -95.7 | -93.8 | >99 |
| CSC1C(O)=NC(=O)C1C1CCC1 | CSC1C(=O)NC(=O)C1C1CCC1 | -71.1 | -72.9 | >99 |
| CSC1C(=O)N=C(O)C1C1CCC1 | CSC1C(=O)NC(=O)C1C1CCC1 | -67.4 | -67.7 | >99 |
| CSc1c(O)[nH]c(O)c1C1CCC1 | CSC1C(=O)NC(=O)C1C1CCC1 | -133.9 | -131.4 | >99 |
| OC1=CC(C2CC2)CCN1F | O=C1CC(C2CC2)CCN1F | -61.8 | -61.5 | >99 |
| O=C1C=CC(C(=O)OO)C=C1 | O=C(OO)c1ccc(O)cc1 | -100.9 | -98.8 | >99 |
| O=C1C=CC(C(=O)OO)=CC1 | O=C(OO)c1ccc(O)cc1 | -84.0 | -81.2 | >99 |
| O=C1C=CC(=C(O)OO)C=C1 | O=C(OO)c1ccc(O)cc1 | -144.7 | -141.5 | >99 |
| C=C(O)OC1NC(=O)C1OC(=C)O | CC(=O)OC1NC(=O)C1OC(C)=O | -226.2 | -230.8 | >99 |
| C=C(O)OC1N=C(O)C1OC(=C)O | CC(=O)OC1NC(=O)C1OC(C)=O | -286.8 | -292.3 | >99 |
| C=C(O)OC1C(O)=NC1OC(C)=O | CC(=O)OC1NC(=O)C1OC(C)=O | -180.8 | -182.7 | >99 |
| C=C(O)OC1NC(O)=C1OC(C)=O | CC(=O)OC1NC(=O)C1OC(C)=O | -227.2 | -229.0 | >99 |
| C=C(O)c1cscc1C(=N)O | CC(=O)c1cscc1C(N)=O | -108.6 | -107.9 | >99 |
| CC(=O)c1cscc1C(=N)O | CC(=O)c1cscc1C(N)=O | -48.5 | -49.9 | >99 |
| C=C(O)c1cscc1C(N)=O | CC(=O)c1cscc1C(N)=O | -48.2 | -49.7 | >99 |